Tautomers, computed (isolated molecules, 298.15 K, machine-learned potential, ±0.018 eV)

tautomer A,tautomer B,ΔH (A to B) (eV),ΔG (A to B) (eV)
N#CCNC(=O)COO,N#CCN=C(O)COO,0.595,0.620
N#CCNC(=O)COO,N#CCNC(O)=COO,0.959,0.956
Nc1cccc(C=O)n1,N=c1cccc(C=O)[nH]1,0.539,0.546